Computed reaction energies (isolated molecules, 298.15 K, ±4 kJ/mol):

reaction: reaction enthalpy (kJ/mol)
CC(C)(C)COc1cccc(C2CC2)c1 + chlorine, ClCl → CC(C)(CCl)COc1cccc(C2CC2)c1 + hydrogen chloride, Cl: -118.5
CC(C)(C)COc1cccc(C2CC2)c1 + hydrogen, [H][H] → CCCc1cccc(OCC(C)(C)C)c1: -149.2
CC(C)(C)COc1cccc(C2CC2)c1 + nitric acid, O[N+](=O)[O-] → CC(C)(C)COc1cc(C2CC2)cc([N+](=O)[O-])c1 + water, O: -130.1
CC(C)(C)COc1cccc(C2CC2)c1 + chlorine, ClCl → CC(C)(C)COc1cccc(C2CC2Cl)c1 + hydrogen chloride, Cl: -118.5
CC(C)(C)COc1cccc(C2CC2)c1 + hydrogen, [H][H] → CC(C)c1cccc(OCC(C)(C)C)c1: -153.2
CC(C)(C)COc1cccc(C2CC2)c1 + chlorine, ClCl → CC(C)(C)COc1ccc(Cl)c(C2CC2)c1 + hydrogen chloride, Cl: -120.3
CC(C)(C)COc1cccc(C2CC2)c1 + chlorine, ClCl → CC(C)(C)COc1cc(Cl)cc(C2CC2)c1 + hydrogen chloride, Cl: -125.3
CC(C)(C)COc1cccc(C2CC2)c1 + methane, C → neopentane, CC(C)(C)C + COc1cccc(C2CC2)c1: 24.5
COC(=O)C1CCC(C=O)CC1NC(C)=O + methylamine, CN → CN=CC1CCC(C(=O)OC)C(NC(C)=O)C1 + water, O: -21.7
COC(=O)C1CCC(C=O)CC1NC(C)=O + hydrogen cyanide, C#N → COC(=O)C1CCC(C(O)C#N)CC1NC(C)=O: -53.6
COC(=O)C1CCC(C=O)CC1NC(C)=O + methane, C → CC(=O)NC1CC(C=O)CCC1C + methyl formate, COC=O: 41.8
COC(=O)C1CCC(C=O)CC1NC(C)=O + hydroxylamine, NO → COC(=O)C1CCC(C=NO)CC1NC(C)=O + water, O: -49.7
COC(=O)C1CCC(C=O)CC1NC(C)=O + chlorine, ClCl → COC(=O)C1CCC(C=O)CC1NC(=O)CCl + hydrogen chloride, Cl: -111.4
COC(=O)C1CCC(C=O)CC1NC(C)=O + hydrogen, [H][H] → COC(=O)C1CCC(CO)CC1NC(C)=O: -69.5
COC(=O)C1CCC(C=O)CC1NC(C)=O + hydrogen peroxide, OO → COC(=O)C1CCC(C(=O)O)CC1NC(C)=O + water, O: -367.8
COC(=O)C1CCC(C=O)CC1NC(C)=O + chlorine, ClCl → CC(=O)NC1CC(C=O)CCC1C(=O)OCCl + hydrogen chloride, Cl: -117.8
N#CN1CCC(CO)CC1=O + water, O → NC(=O)N1CCC(CO)CC1=O: -146.9
N#CN1CCC(CO)CC1=O → N#CN1CCC(C=O)CC1=O + hydrogen, [H][H]: 80.3
N#CN1CCC(CO)CC1=O + methane, C → CC1CCN(C#N)C(=O)C1 + methanol, CO: 22.7
N#CN1CCC(CO)CC1=O → C=C1CCN(C#N)C(=O)C1 + water, O: 33.2
N#CN1CCC(CO)CC1=O + chlorine, ClCl → N#CN1CC(Cl)C(CO)CC1=O + hydrogen chloride, Cl: -123.4
N#CN1CCC(CO)CC1=O + chlorine, ClCl → N#CN1CCC(CO)C(Cl)C1=O + hydrogen chloride, Cl: -106.8